Effects of one substituent (calculated, isolated molecules, 298.15 K, ±0.5 kcal/mol)

**Bond dissociation enthalpy**

substituent: molecule; product; bond dissociation enthalpy (kcal/mol)
- H: CS(=O)(=O)CCCCl; [CH2]S(C)(=O)=O + [CH2]CCl; 92.6
- isopropenyl: C=C(C)C(Cl)CCS(C)(=O)=O; [CH2]C(Cl)C(=C)C + [CH2]S(C)(=O)=O; 92.9
- fluoromethyl: CS(=O)(=O)CCC(Cl)CF; [CH2]S(C)(=O)=O + [CH2]C(Cl)CF; 93.5
- methoxy: COC(Cl)CCS(C)(=O)=O; [CH2]C(Cl)OC + [CH2]S(C)(=O)=O; 93.8
- 4-methylphenyl: Cc1ccc(C(Cl)CCS(C)(=O)=O)cc1; [CH2]C(Cl)c1ccc(C)cc1 + [CH2]S(C)(=O)=O; 93.8

substituent: molecule; product; bond dissociation enthalpy (kcal/mol)
- trimethylsilyl: C[Si](C)(C)c1ccc([SiH3])[nH]1; C[Si](C)(C)c1[c]cc([SiH3])[nH]1 + [H]; 118.2
- dimethylphosphino: CP(C)c1ccc([SiH3])[nH]1; CP(C)c1[c]cc([SiH3])[nH]1 + [H]; 118.6
- isopropyl: CC(C)c1ccc([SiH3])[nH]1; CC(C)c1[c]cc([SiH3])[nH]1 + [H]; 119.0
- hydroxymethyl: OCc1ccc([SiH3])[nH]1; OCc1[c]cc([SiH3])[nH]1 + [H]; 119.2
- propynyl: CC#Cc1ccc([SiH3])[nH]1; CC#Cc1[c]cc([SiH3])[nH]1 + [H]; 119.8

**Deprotonation enthalpy**

substituent: molecule; product; deprotonation enthalpy (kcal/mol)
- hydroxy: O=C(CO)NCS; O=C(CO)[N-]CS; 342.4
- dimethylphosphoryl: CP(C)(=O)CC(=O)NCS; CP(C)(=O)CC(=O)[N-]CS; 342.7
- dimethoxyphosphoryl: COP(=O)(CC(=O)NCS)OC; COP(=O)(CC(=O)[N-]CS)OC; 344.0
- isopropyl: CC(C)CC(=O)NCS; CC(C)CC(=O)[N-]CS; 349.8
- methyl: CCC(=O)NCS; CCC(=O)[N-]CS; 351.2